**Enthalpies of isomers, computed (isolated molecules, 298.15 K)**

C13H14 (±1 kJ/mol)

isomer: relative enthalpy (kJ/mol)
C=C/C=C(\c1ccccc1)C1CC1: 2.9
C=C/C=C(/c1ccccc1)C1CC1: 0.0

C6H7BrO2 (±1.7 kJ/mol)

O=CC/C=C/C(=O)CBr: 17.5
CC#CC[C@@H](Br)C(=O)O: 20.2
C#CC[C@@H](Br)OC(C)=O: 55.1
O=C(O)/C(=C/Br)C1CC1: 7.9
COC(=O)/C=C/C=C/Br: 0.0
C=CCOC(=O)/C=C/Br: 25.6
C=C(C=O)CO/C=C\Br: 105.4
COC(=O)CC=C=CBr: 76.1

C4H12N2O3S (±1.9 kJ/mol)

NCCS(=O)(=O)NCCO: 31.6
COCNS(=O)(=O)CCN: 73.8
CS(=O)(=O)[C@@](N)(O)CCN: 0.0
COCS(=O)(=O)NCCN: 92.2
NCCNS(=O)(=O)CCO: 33.6
CN(C)CNS(=O)(=O)CO: 73.7

C13H21N5O3 (±1.3 kJ/mol)

COc1nnoc1/N=N/[C@@H]1CC[C@H]2CCC[C@H](NO)[C@H]2C1: 0.0
COc1nnoc1/N=N/[C@@H]1CC[C@H]2CCC[C@@H](NO)[C@H]2C1: 5.2
COc1nnoc1/N=N/[C@@H]1CC[C@H]2CCC[C@H](NO)[C@@H]2C1: 0.6

C20H33NO (±4 kJ/mol)

CC(=O)N[C@@H]1C[C@@H]2CCCCC[C@@H]2CCC[C@@H]1/C=C\C1CC1: 239.1
O=C(N[C@@H]1CC[C@@H]2CCCC[C@@H]21)[C@H]1CCC[C@H]2CCCC[C@@H]21: 0.0
C#C[C@@H]1CCC[C@@H]2[C@H](C1)[C@@H](CN1CCCC1)CC[C@@H]2OCC: 359.9

C6H12O (±0.7 kJ/mol)

CC[C@@H]1C[C@H]1OC: 0.0
CC[C@@H]1C[C@@H]1OC: 2.4

C12H21NOS (±3 kJ/mol)

C1CC(NC[C@@]23CCCC[C@@H]2OCS3)C1: 87.5
CC(C)[C@@]1(C)C[C@@H]1N(C=O)C[C@]1(C)CS1: 67.1
CC(=O)[C@@H]1CCN[C@@H]2CCCCS[C@@H]2C1: 0.0
C1C[C@@H]2C[C@@H]3CCOCC[C@H]3S[C@H]2CN1: 9.4
C1C[C@@H]2CC[C@@H]3CCOC[C@H]3CS[C@H]2N1: 38.0

C10H10N2 (±0.9 kJ/mol)

C#CC/C=N/Cc1ccncc1: 0.0
C#CC/C=N\Cc1ccncc1: 15.4